Conformers (calculated, gas phase, atoms numbered as in the SMILES, hydrogens last, ±0.1 kcal/mol)

**CO[C@@H]1CC[C@@H](C(F)F)C1**

conformer	shape	relative energy (kcal/mol)
1	C1-O2-C3-C4 -75°; C5-C6-C7-F8 59°	0.00
2	C1-O2-C3-C4 -173°; C5-C6-C7-F8 -64°	0.43
3	C1-O2-C3-C4 -81°; C5-C6-C7-F8 179°	0.52
4	C1-O2-C3-C4 -173°; C5-C6-C7-F8 66°	0.96
5	C1-O2-C3-C4 -72°; C5-C6-C7-F8 60°	0.99

**CO[C@@H]1CC[C@H](C2CC2)C1**

conformer	shape	relative energy (kcal/mol)
1	C1-O2-C3-C4 -173°; C5-C6-C7-C8 85°	0.00
2	C1-O2-C3-C4 -170°; C5-C6-C7-C8 85°	0.03
3	C1-O2-C3-C4 -78°; C5-C6-C7-C8 85°	0.13
4	C1-O2-C3-C4 -78°; C5-C6-C7-C8 -48°	0.91
5	C1-O2-C3-C4 -71°; C5-C6-C7-C8 87°	0.94

**CO[C@@H]1CC[C@@H](CC#N)C1**

conformer	shape	relative energy (kcal/mol)
1	C1-O2-C3-C4 -78°; C5-C6-C7-C8 59°	0.00
2	C1-O2-C3-C4 -171°; C5-C6-C7-C8 60°	0.22
3	C1-O2-C3-C4 -168°; C5-C6-C7-C8 178°	0.49
4	C1-O2-C3-C4 -77°; C5-C6-C7-C8 -61°	0.63
5	C1-O2-C3-C4 -80°; C5-C6-C7-C8 179°	0.88

**CO[C@@H]1CC[C@H](CC#N)C1**

conformer	shape	relative energy (kcal/mol)
1	C1-O2-C3-C4 -172°; C5-C6-C7-C8 -178°	0.00
2	C1-O2-C3-C4 -77°; C5-C6-C7-C8 177°	0.17
3	C1-O2-C3-C4 -77°; C5-C6-C7-C8 60°	0.19
4	C1-O2-C3-C4 -169°; C5-C6-C7-C8 -179°	0.81
5	C1-O2-C3-C4 -167°; C5-C6-C7-C8 61°	0.97

**CO[C@@H]1CC[C@@H](CC(C)=O)C1**

conformer	shape	relative energy (kcal/mol)
1	C1-O2-C3-C4 -170°; C5-C6-C7-C8 -176°; C6-C7-C8-C9 -173°	0.00
2	C1-O2-C3-C4 -70°; C5-C6-C7-C8 -68°; C6-C7-C8-C9 174°	0.23
3	C1-O2-C3-C4 -173°; C5-C6-C7-C8 -66°; C6-C7-C8-C9 173°	0.48
4	C1-O2-C3-C4 -77°; C5-C6-C7-C8 58°; C6-C7-C8-C9 -180°	0.49
5	C1-O2-C3-C4 -170°; C5-C6-C7-C8 58°; C6-C7-C8-C9 -179°	0.63

**CO[C@@H]1CC[C@H](CC(C)=O)C1**

conformer	shape	relative energy (kcal/mol)
1	C1-O2-C3-C4 -168°; C5-C6-C7-C8 174°; C6-C7-C8-C9 176°	0.00
2	C1-O2-C3-C4 -168°; C5-C6-C7-C8 175°; C6-C7-C8-C9 175°	0.07
3	C1-O2-C3-C4 -166°; C5-C6-C7-C8 178°; C6-C7-C8-C9 169°	0.17
4	C1-O2-C3-C4 -79°; C5-C6-C7-C8 70°; C6-C7-C8-C9 -172°	0.22
5	C1-O2-C3-C4 -173°; C5-C6-C7-C8 71°; C6-C7-C8-C9 -169°	0.40